A distorted molecule: computed positions (Å), relaxed positions (Å), forces (eV/Å, ±0.009) and work on the way back, half of force times distance (eV); atoms in the order of the SMILES, hydrogens last

CC(C)(C)[C@@H]1CC[C@H]1S(C)(=O)=O

atom,x (Å),y (Å),z (Å),x0 (Å),y0 (Å),z0 (Å),Fx (eV/Å),Fy (eV/Å),Fz (eV/Å),work (eV)
C1,-0.824,1.982,1.014,-0.978,1.859,1.063,-5.087,-4.544,-1.047,0.646
C2,-0.746,1.352,-0.389,-0.891,1.313,-0.361,-7.719,-1.442,3.395,0.635
C3,0.139,2.049,-1.112,0.175,2.091,-1.130,7.185,2.533,-1.813,0.199
C4,-2.163,1.766,-1.090,-2.245,1.491,-1.049,1.644,-14.040,4.378,1.953
C5,-0.597,-0.155,-0.448,-0.558,-0.177,-0.392,0.273,-0.745,2.753,0.091
C6,-1.503,-1.296,0.323,-1.514,-1.207,0.257,-3.067,1.000,-2.698,0.150
C7,-0.268,-2.076,0.650,-0.284,-2.047,0.657,0.088,-1.603,3.782,-0.011
C8,0.462,-0.820,0.531,0.577,-0.779,0.482,3.796,0.768,-3.921,0.330
S9,2.307,-0.977,-0.224,2.155,-0.990,-0.292,-11.582,-10.428,-6.382,1.165
C10,3.044,-2.234,0.642,2.970,-2.138,0.778,-2.814,0.912,7.632,0.667
O11,2.807,0.256,-0.182,2.876,0.251,-0.236,5.054,8.035,0.411,0.143
O12,1.852,-1.692,-1.646,1.951,-1.639,-1.558,2.736,2.614,4.878,0.419
H13,-1.372,2.823,0.889,-1.290,2.902,1.038,-0.730,3.317,-0.081,0.095
H14,-0.051,1.992,1.616,-0.010,1.822,1.565,4.418,0.652,2.324,-0.024
H15,-1.591,1.409,1.667,-1.703,1.312,1.668,0.954,0.273,-1.034,-0.067
H16,0.112,2.065,-2.156,0.233,1.747,-2.164,0.560,-1.940,-2.030,0.350
H17,1.136,1.946,-0.613,1.159,1.966,-0.682,-0.094,-0.062,-1.356,0.045
H18,0.027,3.072,-1.144,-0.067,3.155,-1.141,-0.869,2.837,1.412,0.161
H19,-2.216,1.258,-1.967,-2.216,1.101,-2.068,0.253,-0.533,-3.302,0.209
H20,-3.017,0.967,-0.558,-3.037,0.970,-0.508,1.873,2.605,-0.778,-0.034
H21,-2.449,2.620,-1.040,-2.509,2.547,-1.101,-3.064,10.277,0.516,-0.299
H22,-0.491,-0.346,-1.483,-0.373,-0.478,-1.427,0.413,-1.152,-0.920,0.075
H23,-2.002,-0.931,1.242,-2.013,-0.794,1.132,0.406,0.033,-0.588,0.032
H24,-2.345,-1.722,-0.366,-2.252,-1.677,-0.388,1.561,0.432,1.269,0.068
H25,-0.299,-2.384,1.805,-0.279,-2.516,1.638,0.198,-0.179,-2.575,0.229
H26,0.146,-2.845,-0.023,-0.040,-2.781,-0.108,-0.702,0.304,0.242,0.065
H27,0.709,-0.212,1.329,0.739,-0.235,1.411,-0.204,1.026,2.145,0.073
H28,3.936,-2.483,0.288,3.953,-2.301,0.343,3.962,-0.835,-1.240,-0.076
H29,3.053,-1.721,1.905,3.063,-1.698,1.768,0.874,-0.966,-3.577,0.238
H30,2.508,-3.128,1.068,2.409,-3.068,0.805,-0.315,0.849,-1.795,0.277

Sum of the work: 7.804 eV. Energy above the relaxed shape: 8.283 eV